**Calculated effects of one substituent (isolated molecules, 298.15 K, machine-learned potential, ±0.03 eV)**

Bond dissociation enthalpy:

substituent	molecule	product	bond dissociation enthalpy (eV)
acetamido	CC(=O)Nc1cccc2ccc(C(F)(F)F)cc12	CC(=O)Nc1cccc2ccc(C(F)(F)F)[c]c12 + [H]	4.823
carbamoyl	NC(=O)c1cccc2ccc(C(F)(F)F)cc12	NC(=O)c1cccc2ccc(C(F)(F)F)[c]c12 + [H]	4.882
amino	Nc1cccc2ccc(C(F)(F)F)cc12	Nc1cccc2ccc(C(F)(F)F)[c]c12 + [H]	4.885
isopropyl	CC(C)c1cccc2ccc(C(F)(F)F)cc12	CC(C)c1cccc2ccc(C(F)(F)F)[c]c12 + [H]	4.886
acetyl	CC(=O)c1cccc2ccc(C(F)(F)F)cc12	CC(=O)c1cccc2ccc(C(F)(F)F)[c]c12 + [H]	4.889
mercapto	FC(F)(F)c1ccc2cccc(S)c2c1	FC(F)(F)c1[c]c2c(S)cccc2cc1 + [H]	4.905
ethyl	CCc1cccc2ccc(C(F)(F)F)cc12	CCc1cccc2ccc(C(F)(F)F)[c]c12 + [H]	4.910
aminomethyl	NCc1cccc2ccc(C(F)(F)F)cc12	NCc1cccc2ccc(C(F)(F)F)[c]c12 + [H]	4.917
methoxycarbonyl	COC(=O)c1cccc2ccc(C(F)(F)F)cc12	COC(=O)c1cccc2ccc(C(F)(F)F)[c]c12 + [H]	4.929
nitro	O=[N+]([O-])c1cccc2ccc(C(F)(F)F)cc12	O=[N+]([O-])c1cccc2ccc(C(F)(F)F)[c]c12 + [H]	4.929
hydroxy	Oc1cccc2ccc(C(F)(F)F)cc12	Oc1cccc2ccc(C(F)(F)F)[c]c12 + [H]	4.935
methylthio	CSc1cccc2ccc(C(F)(F)F)cc12	CSc1cccc2ccc(C(F)(F)F)[c]c12 + [H]	4.958
H	FC(F)(F)c1ccc2ccccc2c1	FC(F)(F)c1[c]c2ccccc2cc1 + [H]	4.970
acetoxy	CC(=O)Oc1cccc2ccc(C(F)(F)F)cc12	CC(=O)Oc1cccc2ccc(C(F)(F)F)[c]c12 + [H]	4.972
bromo	FC(F)(F)c1ccc2cccc(Br)c2c1	FC(F)(F)c1[c]c2c(Br)cccc2cc1 + [H]	4.978
chloro	FC(F)(F)c1ccc2cccc(Cl)c2c1	FC(F)(F)c1[c]c2c(Cl)cccc2cc1 + [H]	4.991
methoxy	COc1cccc2ccc(C(F)(F)F)cc12	COc1cccc2ccc(C(F)(F)F)[c]c12 + [H]	4.999
ethynyl	C#Cc1cccc2ccc(C(F)(F)F)cc12	C#Cc1cccc2ccc(C(F)(F)F)[c]c12 + [H]	5.001
fluoro	Fc1cccc2ccc(C(F)(F)F)cc12	Fc1cccc2ccc(C(F)(F)F)[c]c12 + [H]	5.018
cyano	N#Cc1cccc2ccc(C(F)(F)F)cc12	N#Cc1cccc2ccc(C(F)(F)F)[c]c12 + [H]	5.023

substituent	molecule	product	bond dissociation enthalpy (eV)
methoxycarbonyl	COC(=O)CCCCP(=O)(O)O	COC(=O)C[CH]CCP(=O)(O)O + [H]	4.088
formyl	O=CCCCCP(=O)(O)O	O=CC[CH]CCP(=O)(O)O + [H]	4.133
aminomethyl	NCCCCCP(=O)(O)O	NCC[CH]CCP(=O)(O)O + [H]	4.155
fluoro	O=P(O)(O)CCCCF	O=P(O)(O)CC[CH]CF + [H]	4.266
H	CCCCP(=O)(O)O	C[CH]CCP(=O)(O)O + [H]	4.279
methyl	CCCCCP(=O)(O)O	CC[CH]CCP(=O)(O)O + [H]	4.297
cyclopropyl	O=P(O)(O)CCCCC1CC1	O=P(O)(O)CC[CH]CC1CC1 + [H]	4.305
vinyl	C=CCCCCP(=O)(O)O	C=CC[CH]CCP(=O)(O)O + [H]	4.313

Deprotonation enthalpy:

substituent	molecule	product	deprotonation enthalpy (eV)
2-hydroxyethyl	OCCc1cc(-c2ccc(Cl)cc2)[nH]n1	OCCc1cc(-c2ccc(Cl)cc2)[n-]n1	14.518
fluoromethyl	FCc1cc(-c2ccc(Cl)cc2)[nH]n1	FCc1cc(-c2ccc(Cl)cc2)[n-]n1	14.601
vinyl	C=Cc1cc(-c2ccc(Cl)cc2)[nH]n1	C=Cc1cc(-c2ccc(Cl)cc2)[n-]n1	14.679
trimethylsilyl	C[Si](C)(C)c1cc(-c2ccc(Cl)cc2)[nH]n1	C[Si](C)(C)c1cc(-c2ccc(Cl)cc2)[n-]n1	14.692
propargyl	C#CCc1cc(-c2ccc(Cl)cc2)[nH]n1	C#CCc1cc(-c2ccc(Cl)cc2)[n-]n1	14.729
H	Clc1ccc(-c2ccn[nH]2)cc1	Clc1ccc(-c2ccn[n-]2)cc1	14.834